Calculated reaction thermochemistry (gas phase, 298.15 K, ±0.8 kcal/mol)

reaction	reaction enthalpy (kcal/mol)	Gibbs energy of reaction (kcal/mol)
CC(=O)OCNc1cccc(O)c1 + nitric acid, O[N+](=O)[O-] ⇌ CC(=O)OCNc1cc(O)ccc1[N+](=O)[O-] + water, O	-30.7	-29.1
CC(=O)OCNc1cccc(O)c1 + chlorine, ClCl ⇌ CC(=O)OCNc1cc(O)ccc1Cl + hydrogen chloride, Cl	-29.7	-29.0
CC(=O)OCNc1cccc(O)c1 + chlorine, ClCl ⇌ CC(=O)OCNc1ccc(Cl)c(O)c1 + hydrogen chloride, Cl	-30.7	-29.9
CC(=O)OCNc1cccc(O)c1 + chlorine, ClCl ⇌ CC(=O)OC(Cl)Nc1cccc(O)c1 + hydrogen chloride, Cl	-27.9	-27.6
CC(=O)OCNc1cccc(O)c1 + methane, C ⇌ ethane, CC + O=COCNc1cccc(O)c1	10.3	9.9
CC(=O)OCNc1cccc(O)c1 + chlorine, ClCl ⇌ O=C(CCl)OCNc1cccc(O)c1 + hydrogen chloride, Cl	-23.0	-21.9
CC(=O)OCNc1cccc(O)c1 + water, O ⇌ acetic acid, CC(=O)O + OCNc1cccc(O)c1	4.5	2.7
CC(=O)OCNc1cccc(O)c1 + nitric acid, O[N+](=O)[O-] ⇌ CC(=O)OCNc1ccc([N+](=O)[O-])c(O)c1 + water, O	-36.5	-34.2